**Electron affinities of radicals (computed, gas phase, 298.15 K, ±2 kJ/mol)**

{"radical": "C=Cc1ccc(C[NH])c(OC)c1", "anion": "C=Cc1ccc(C[NH-])c(OC)c1", "electron_affinity_kj_per_mol": 94}
{"radical": "C=Cc1ccc([N]C(C)=O)c(OC)c1", "anion": "C=Cc1ccc([N-]C(C)=O)c(OC)c1", "electron_affinity_kj_per_mol": 255}
{"radical": "[CH2]C(=O)Nc1ccc(C=C)cc1OC", "anion": "C=Cc1ccc(NC([CH2-])=O)c(OC)c1", "electron_affinity_kj_per_mol": 187}
{"radical": "[CH2]S(=O)(=O)c1ccc(C=C)c(C(N)=O)c1", "anion": "C=Cc1ccc(S([CH2-])(=O)=O)cc1C(N)=O", "electron_affinity_kj_per_mol": 253}
{"radical": "C=Cc1ccc(S(C)(=O)=O)cc1C([NH])=O", "anion": "C=Cc1ccc(S(C)(=O)=O)cc1C([NH-])=O", "electron_affinity_kj_per_mol": 339}
{"radical": "C=Cc1ccc([S])c(C=C)c1", "anion": "C=Cc1ccc([S-])c(C=C)c1", "electron_affinity_kj_per_mol": 248}
{"radical": "C=Cc1ccc([S])c(Cc2ccccc2)c1", "anion": "C=Cc1ccc([S-])c(Cc2ccccc2)c1", "electron_affinity_kj_per_mol": 255}
{"radical": "[CH2]C(=O)Nc1cc(C2CC2)ccc1N", "anion": "[CH2-]C(=O)Nc1cc(C2CC2)ccc1N", "electron_affinity_kj_per_mol": 195}
{"radical": "CC(=O)[N]c1cc(C2CC2)ccc1N", "anion": "CC(=O)[N-]c1cc(C2CC2)ccc1N", "electron_affinity_kj_per_mol": 240}
{"radical": "CC(=O)Nc1cc(C2CC2)ccc1[NH]", "anion": "CC(=O)Nc1cc(C2CC2)ccc1[NH-]", "electron_affinity_kj_per_mol": 179}